## Conformers of C#CCC/C(=N/O)c1ccco1, computed (isolated molecules, atoms numbered as in the SMILES, hydrogens last, from a machine-learned potential, ±0.1 kcal/mol)

{"conformer": "1", "shape": "C2-C3-C4-C5 179°; C3-C4-C5-N6 104°; C5-N6-O7-H18 -179°; C4-C5-C8-C9 174°", "relative_energy_kcal_per_mol": 0.00}
{"conformer": "2", "shape": "C2-C3-C4-C5 -61°; C3-C4-C5-N6 111°; C5-N6-O7-H18 -180°; C4-C5-C8-C9 175°", "relative_energy_kcal_per_mol": 0.52}
{"conformer": "3", "shape": "C2-C3-C4-C5 62°; C3-C4-C5-N6 86°; C5-N6-O7-H18 -178°; C4-C5-C8-C9 169°", "relative_energy_kcal_per_mol": 1.20}